# Calculated bond strengths of COC(=O)N1CCOC(OC(C)=O)C1 (gas phase, 298.15 K, machine-learned potential, ±2 kJ/mol)

{"bond": "C-O", "radicals_formed": "methyl radical ([CH3]) + CC(=O)OC1CN(C([O])=O)CCO1", "bond_dissociation_enthalpy_kj_per_mol": 359.6}
{"bond": "C-O", "radicals_formed": "methoxy radical (C[O]) + CC(=O)OC1CN([C]=O)CCO1", "bond_dissociation_enthalpy_kj_per_mol": 414.7}
{"bond": "C-N", "radicals_formed": "CO[C]=O + CC(=O)OC1C[N]CCO1", "bond_dissociation_enthalpy_kj_per_mol": 410.8}
{"bond": "C-O", "radicals_formed": "COC(=O)N1C[CH]OCC1 + CC([O])=O", "bond_dissociation_enthalpy_kj_per_mol": 385.4}
{"bond": "C-O", "radicals_formed": "COC(=O)N1CCOC([O])C1 + acetyl radical (C[C]=O)", "bond_dissociation_enthalpy_kj_per_mol": 411.1}
{"bond": "C-C", "radicals_formed": "COC(=O)N1CCOC(O[C]=O)C1 + methyl radical ([CH3])", "bond_dissociation_enthalpy_kj_per_mol": 395.6}
{"bond": "C-H", "radicals_formed": "[CH2]OC(=O)N1CCOC(OC(C)=O)C1 + hydrogen atom ([H])", "bond_dissociation_enthalpy_kj_per_mol": 414.1}
{"bond": "C-H", "radicals_formed": "COC(=O)N1[CH]COC(OC(C)=O)C1 + hydrogen atom ([H])", "bond_dissociation_enthalpy_kj_per_mol": 400.1}
{"bond": "C-H", "radicals_formed": "COC(=O)N1C[CH]OC(OC(C)=O)C1 + hydrogen atom ([H])", "bond_dissociation_enthalpy_kj_per_mol": 412.2}
{"bond": "C-H", "radicals_formed": "COC(=O)N1CCO[C](OC(C)=O)C1 + hydrogen atom ([H])", "bond_dissociation_enthalpy_kj_per_mol": 419.7}
{"bond": "C-H", "radicals_formed": "[CH2]C(=O)OC1CN(C(=O)OC)CCO1 + hydrogen atom ([H])", "bond_dissociation_enthalpy_kj_per_mol": 413.0}
{"bond": "C-H", "radicals_formed": "COC(=O)N1[CH]C(OC(C)=O)OCC1 + hydrogen atom ([H])", "bond_dissociation_enthalpy_kj_per_mol": 397.9}